## Calculated bond strengths (gas phase, 298.15 K, from a machine-learned potential, ±2 kJ/mol)

### CSc1nc2ccc(Br)cc2[nH]1

bond	radicals formed	bond dissociation enthalpy (kJ/mol)
C-S	methyl radical, [CH3] + [S]c1nc2ccc(Br)cc2[nH]1	284
C-Br	CSc1nc2cc[c]cc2[nH]1 + bromine atom, [Br]	345
C-S	C[S] + Brc1ccc2n[c][nH]c2c1	387
N-H	CSC1=Nc2ccc(Br)cc2[N]1 + hydrogen atom, [H]	390
C-H	[CH2]Sc1nc2ccc(Br)cc2[nH]1 + hydrogen atom, [H]	402
C-H	CSc1nc2c[c]c(Br)cc2[nH]1 + hydrogen atom, [H]	478
C-H	CSc1nc2[c]cc(Br)cc2[nH]1 + hydrogen atom, [H]	480
C-H	CSc1nc2ccc(Br)[c]c2[nH]1 + hydrogen atom, [H]	480

### O=C(O)CC(Cl)C1CO1

bond	radicals formed	bond dissociation enthalpy (kJ/mol)
C-Cl	O=C(O)C[CH]C1CO1 + chlorine atom, [Cl]	346
C-C	[CH2]C(=O)O + Cl[CH]C1CO1	348
C-C	O=[C]O + [CH2]C(Cl)C1CO1	386
C-C	O=C(O)C[CH]Cl + [CH]1CO1	395
C-H	O=C(O)[CH]C(Cl)C1CO1 + hydrogen atom, [H]	403
C-H	O=C(O)C[C](Cl)C1CO1 + hydrogen atom, [H]	404
C-H	O=C(O)CC(Cl)[C]1CO1 + hydrogen atom, [H]	428
C-H	O=C(O)CC(Cl)C1[CH]O1 + hydrogen atom, [H]	438
C-O	O=[C]CC(Cl)C1CO1 + hydroxyl radical, [OH]	461
O-H	[O]C(=O)CC(Cl)C1CO1 + hydrogen atom, [H]	463

### CS(=O)CC(=S)OCC(F)F

bond	radicals formed	bond dissociation enthalpy (kJ/mol)
C-S	C[S]=O + [CH2]C(=S)OCC(F)F	176
C-S	methyl radical, [CH3] + O=[S]CC(=S)OCC(F)F	232
C-O	CS(=O)CC([O])=S + [CH2]C(F)F	261
C-C	[CH2]S(C)=O + FC(F)CO[C]=S	373
C-H	CS(=O)[CH]C(=S)OCC(F)F + hydrogen atom, [H]	375
C-C	[CH2]OC(=S)CS(C)=O + F[CH]F	385
C-O	CS(=O)C[C]=S + [O]CC(F)F	391
C-H	CS(=O)CC(=S)O[CH]C(F)F + hydrogen atom, [H]	418
C-H	[CH2]S(=O)CC(=S)OCC(F)F + hydrogen atom, [H]	426
C-H	CS(=O)CC(=S)OC[C](F)F + hydrogen atom, [H]	428
C-F	CS(=O)CC(=S)OC[CH]F + fluorine atom, [F]	502

### NC(=O)CNCC1CC1

bond	radicals formed	bond dissociation enthalpy (kJ/mol)
C-N	[NH]CC(N)=O + [CH2]C1CC1	336
C-C	N[C]=O + [CH2]NCC1CC1	342
C-N	[CH2]C(N)=O + [NH]CC1CC1	342
C-H	NC(=O)[CH]NCC1CC1 + hydrogen atom, [H]	360
C-H	NC(=O)CN[CH]C1CC1 + hydrogen atom, [H]	387
C-C	[CH2]NCC(N)=O + [CH]1CC1	388
N-H	NC(=O)C[N]CC1CC1 + hydrogen atom, [H]	396
C-N	amino radical, [NH2] + O=[C]CNCC1CC1	416
C-H	NC(=O)CNC[C]1CC1 + hydrogen atom, [H]	449
C-H	NC(=O)CNCC1[CH]C1 + hydrogen atom, [H]	457
N-H	[NH]C(=O)CNCC1CC1 + hydrogen atom, [H]	483

### COC(=O)COC(=O)CCl

bond	radicals formed	bond dissociation enthalpy (kJ/mol)
C-Cl	[CH2]C(=O)OCC(=O)OC + chlorine atom, [Cl]	320
C-O	[CH2]C(=O)OC + [O]C(=O)CCl	351
C-C	COC(=O)CO[C]=O + [CH2]Cl	374
C-O	methyl radical, [CH3] + [O]C(=O)COC(=O)CCl	379
C-C	CO[C]=O + [CH2]OC(=O)CCl	382
C-H	COC(=O)COC(=O)[CH]Cl + hydrogen atom, [H]	384
C-H	COC(=O)[CH]OC(=O)CCl + hydrogen atom, [H]	393
C-O	COC(=O)C[O] + O=[C]CCl	419
C-H	[CH2]OC(=O)COC(=O)CCl + hydrogen atom, [H]	420
C-O	methoxy radical, C[O] + O=[C]COC(=O)CCl	423

### C=CCC(C)(C)C1CC1

bond	radicals formed	bond dissociation enthalpy (kJ/mol)
C-C	allyl radical, [CH2]C=C + C[C](C)C1CC1	293
C-C	C=CC[C](C)C1CC1 + methyl radical, [CH3]	356
C-H	C=C[CH]C(C)(C)C1CC1 + hydrogen atom, [H]	357
C-C	C=CC[C](C)C + [CH]1CC1	399
C-C	vinyl radical, [CH]=C + [CH2]C(C)(C)C1CC1	423
C-H	[CH2]C(C)(CC=C)C1CC1 + hydrogen atom, [H]	426
C-H	C=CCC(C)(C)[C]1CC1 + hydrogen atom, [H]	440
C-H	C=[C]CC(C)(C)C1CC1 + hydrogen atom, [H]	449
C-H	C=CCC(C)(C)C1[CH]C1 + hydrogen atom, [H]	452
C-H	[CH]=CCC(C)(C)C1CC1 + hydrogen atom, [H]	464